Conformers, calculated (gas phase, atoms numbered as in the SMILES, hydrogens last, ±0.4 kJ/mol)

CC(=O)C[C@H](C=O)N(C)C:

conformer,shape,ΔE (kJ/mol)
1,C1-C2-C4-C5 142°; C2-C4-C5-C6 -69°; C4-C5-C6-O7 7°; C4-C5-N8-C9 53°,0.00
2,C1-C2-C4-C5 -162°; C2-C4-C5-C6 -145°; C4-C5-C6-O7 15°; C4-C5-N8-C9 60°,4.71
3,C1-C2-C4-C5 175°; C2-C4-C5-C6 -68°; C4-C5-C6-O7 -27°; C4-C5-N8-C9 -165°,9.77

CC(=O)CC[C@H](C#N)C=O:

conformer,shape,ΔE (kJ/mol)
1,C1-C2-C4-C5 179°; C2-C4-C5-C6 -65°; C4-C5-C6-C7 -55°; C5-C6-C9-O10 -8°,0.00
2,C1-C2-C4-C5 177°; C2-C4-C5-C6 66°; C4-C5-C6-C7 -169°; C5-C6-C9-O10 -4°,4.11
3,C1-C2-C4-C5 -166°; C2-C4-C5-C6 63°; C4-C5-C6-C7 -178°; C5-C6-C9-O10 -84°,4.21
4,C1-C2-C4-C5 -176°; C2-C4-C5-C6 -178°; C4-C5-C6-C7 56°; C5-C6-C9-O10 -13°,5.28
5,C1-C2-C4-C5 -179°; C2-C4-C5-C6 -180°; C4-C5-C6-C7 -60°; C5-C6-C9-O10 -15°,8.94

CC(=O)CC[C@H](C)C=O:

conformer,shape,ΔE (kJ/mol)
1,C1-C2-C4-C5 -178°; C2-C4-C5-C6 70°; C4-C5-C6-C7 -169°; C5-C6-C8-O9 4°,0.00
2,C1-C2-C4-C5 -165°; C2-C4-C5-C6 68°; C4-C5-C6-C7 -173°; C5-C6-C8-O9 -98°,2.10

CC(=O)CC[C@H](C=O)[S@](C)=O:

conformer,shape,ΔE (kJ/mol)
1,C1-C2-C4-C5 176°; C2-C4-C5-C6 -70°; C4-C5-C6-C7 -79°; C5-C6-C7-O8 5°; C5-C6-S9-C10 -83°,0.00
2,C1-C2-C4-C5 170°; C2-C4-C5-C6 -67°; C4-C5-C6-C7 -63°; C5-C6-C7-O8 123°; C5-C6-S9-C10 177°,1.45
3,C1-C2-C4-C5 -162°; C2-C4-C5-C6 86°; C4-C5-C6-C7 69°; C5-C6-C7-O8 5°; C5-C6-S9-C10 -75°,2.07
4,C1-C2-C4-C5 -169°; C2-C4-C5-C6 59°; C4-C5-C6-C7 171°; C5-C6-C7-O8 139°; C5-C6-S9-C10 174°,2.93
5,C1-C2-C4-C5 179°; C2-C4-C5-C6 67°; C4-C5-C6-C7 -178°; C5-C6-C7-O8 144°; C5-C6-S9-C10 176°,3.44

CC(=O)CC[C@H](C=O)[S@@](C)=O:

conformer,shape,ΔE (kJ/mol)
1,C1-C2-C4-C5 -177°; C2-C4-C5-C6 67°; C4-C5-C6-C7 -153°; C5-C6-C7-O8 -130°; C5-C6-S9-C10 -166°,0.00
2,C1-C2-C4-C5 179°; C2-C4-C5-C6 -69°; C4-C5-C6-C7 -74°; C5-C6-C7-O8 -5°; C5-C6-S9-C10 66°,1.03
3,C1-C2-C4-C5 -173°; C2-C4-C5-C6 69°; C4-C5-C6-C7 -86°; C5-C6-C7-O8 145°; C5-C6-S9-C10 -160°,1.29
4,C1-C2-C4-C5 169°; C2-C4-C5-C6 -75°; C4-C5-C6-C7 64°; C5-C6-C7-O8 -120°; C5-C6-S9-C10 -164°,2.06
5,C1-C2-C4-C5 -173°; C2-C4-C5-C6 -177°; C4-C5-C6-C7 -74°; C5-C6-C7-O8 -5°; C5-C6-S9-C10 67°,3.12

CC(=O)CC[C@H](C=O)c1ccc(Cl)cc1:

conformer,shape,ΔE (kJ/mol)
1,C1-C2-C4-C5 -171°; C2-C4-C5-C6 60°; C4-C5-C6-C7 171°; C5-C6-C7-O8 -6°; C5-C6-C9-C10 -108°,0.00
2,C1-C2-C4-C5 -161°; C2-C4-C5-C6 82°; C4-C5-C6-C7 -52°; C5-C6-C7-O8 96°; C5-C6-C9-C10 58°,4.60